Bond lengths and angles, calculated (isolated molecules, atoms numbered as in the SMILES, hydrogens last)

CC[C@@H](C)N1C[C@@H]2CC[C@@](Br)(CO)[C@H]2[C@H]1C:

bond,length (Å)
C1-C2,1.520
C2-C3,1.526
C3-C4,1.530
C3-N5,1.457
N5-C6,1.466
C6-C7,1.514
C7-C8,1.521
C8-C9,1.555
C9-C10,1.558
C10-Br11,1.981
C10-C12,1.525
C12-O13,1.411
C10-C14,1.522
C14-C15,1.530
C15-C16,1.520
C15-N5,1.484
C14-C7,1.521
C1-H17,1.091
C1-H18,1.089
C1-H19,1.088
C2-H20,1.092
C2-H21,1.094
C3-H22,1.095
C4-H23,1.090
C4-H24,1.090
C4-H25,1.090
C6-H26,1.091
C6-H27,1.100
C7-H28,1.094
C8-H29,1.091
C8-H30,1.088
C9-H31,1.086
C9-H32,1.088
C12-H33,1.091
C12-H34,1.089
O13-H35,0.962
C14-H36,1.097
C15-H37,1.095
C16-H38,1.090
C16-H39,1.090
C16-H40,1.089

angle,value (degrees)
C1-C2-C3,113.4
C2-C3-C4,110.5
C2-C3-N5,110.7
C4-C3-N5,114.1
C3-N5-C6,117.3
C3-N5-C15,115.2
C6-N5-C15,111.3
N5-C6-C7,101.5
C6-C7-C8,124.2
C6-C7-C14,100.0
C8-C7-C14,102.0
C7-C8-C9,103.6
C8-C9-C10,106.7
C9-C10-Br11,110.7

CC[C@@H](C)N1C[C@@H]2CC[C@](Br)(CO)[C@H]2[C@@H]1C:

bond,length (Å)
C1-C2,1.524
C2-C3,1.536
C3-C4,1.522
C3-N5,1.462
N5-C6,1.486
C6-C7,1.516
C7-C8,1.520
C8-C9,1.557
C9-C10,1.554
C10-Br11,1.986
C10-C12,1.517
C12-O13,1.409
C10-C14,1.518
C14-C15,1.515
C15-C16,1.517
C15-N5,1.482
C14-C7,1.515
C1-H17,1.089
C1-H18,1.089
C1-H19,1.091
C2-H20,1.093
C2-H21,1.092
C3-H22,1.095
C4-H23,1.089
C4-H24,1.088
C4-H25,1.091
C6-H26,1.090
C6-H27,1.094
C7-H28,1.095
C8-H29,1.092
C8-H30,1.088
C9-H31,1.086
C9-H32,1.090
C12-H33,1.093
C12-H34,1.092
O13-H35,0.962
C14-H36,1.102
C15-H37,1.098
C16-H38,1.090
C16-H39,1.091
C16-H40,1.089

angle,value (degrees)
C1-C2-C3,113.1
C2-C3-C4,111.9
C2-C3-N5,114.4
C4-C3-N5,109.7
C3-N5-C6,116.1
C3-N5-C15,114.2
C6-N5-C15,110.3
N5-C6-C7,103.7
C6-C7-C8,125.9
C6-C7-C14,101.1
C8-C7-C14,102.5
C7-C8-C9,103.2
C8-C9-C10,107.1
C9-C10-Br11,109.5

O=C(N[C@@H]1CCNC1)c1ccc2ccnnc2c1:

bond,length (Å)
O1=C2,1.225
C2-N3,1.350
N3-C4,1.459
C4-C5,1.543
C5-C6,1.535
C6-N7,1.463
N7-C8,1.459
C2-C9,1.499
C9:C10,1.422
C10:C11,1.366
C11:C12,1.419
C12:C13,1.403
C13:C14,1.370
C14:N15,1.360
N15:N16,1.300
N16:C17,1.364
C17:C18,1.417
C8-C4,1.553
C18:C9,1.371
C17:C12,1.411
N3-H19,1.003
C4-H20,1.089
C5-H21,1.089
C5-H22,1.089
C6-H23,1.092
C6-H24,1.088
N7-H25,1.014
C8-H26,1.087
C8-H27,1.091
C10-H28,1.080
C11-H29,1.082
C13-H30,1.081
C14-H31,1.080
C18-H32,1.082

angle,value (degrees)
O1-C2-N3,123.2
O1-C2-C9,120.7
N3-C2-C9,116.1
C2-N3-C4,123.3
N3-C4-C5,113.8
N3-C4-C8,113.9
C5-C4-C8,103.8
C4-C5-C6,103.6
C5-C6-N7,105.9
C6-N7-C8,103.5
N7-C8-C4,107.8
C2-C9-C10,116.8
C2-C9-C18,123.1
C10-C9-C18,120.1

CC(=O)c1csc(CO)n1:

bond,length (Å)
C1-C2,1.501
C2=O3,1.214
C2-C4,1.487
C4:C5,1.365
C5:S6,1.706
S6:C7,1.727
C7-C8,1.502
C8-O9,1.404
C7:N10,1.299
N10:C4,1.378
C1-H11,1.089
C1-H12,1.085
C1-H13,1.089
C5-H14,1.076
C8-H15,1.090
C8-H16,1.095
O9-H17,0.964

angle,value (degrees)
C1-C2-O3,122.9
C1-C2-C4,117.1
O3-C2-C4,119.9
C2-C4-C5,123.7
C2-C4-N10,121.2
C5-C4-N10,115.2
C4-C5-S6,109.9
C5-S6-C7,89.7
S6-C7-C8,123.7
S6-C7-N10,114.5
C8-C7-N10,121.8
C7-C8-O9,110.9
C7-N10-C4,110.8